Enthalpies of isomers, calculated (gas phase, 298.15 K, machine-learned potential, ±1 kJ/mol):

C12H21BrN2O:

isomer: relative enthalpy (kJ/mol)
- O[C@@H](C1CNCNC1)[C@]12CC[C@@H]1C[C@@H](Br)C2: 116.3
- O[C@@H](C1CNCNC1)[C@@]12CC[C@H]1C[C@H](Br)C2: 116.0
- O[C@@H](C1CNCNC1)[C@@]12CC[C@@H]1C[C@H](Br)C2: 0.6
- O[C@@H](C1CNCNC1)[C@@]12CC[C@@H]1C[C@@H](Br)C2: 0.0

C9H12ClFO2:

- CC(=O)[C@@]1(Cl)CCC[C@H](F)[C@@H]1C=O: 6.9
- CC(=O)[C@@]1(Cl)CCC[C@@H](F)[C@H]1C=O: 5.5
- CC(=O)[C@@]1(Cl)CCC[C@H](F)[C@H]1C=O: 5.5
- CC(=O)[C@@]1(Cl)CCC[C@@H](F)[C@@H]1C=O: 0.0

C8H14ClN:

- Cl[C@@H]1CCC[C@H](C2CC2)N1: 18.9
- Cl[C@@H]1CCC[C@@H](C2CC2)N1: 0.0

C12H19N3O2S2:

- O=S(=O)(N[C@@]12CCCSC[C@H]1CCC2)c1cnc[nH]1: 1.3
- O=S(=O)(N[C@@]12CCCSC[C@@H]1CCC2)c1cnc[nH]1: 0.0